Conformers, calculated (gas phase, atoms numbered as in the SMILES, hydrogens last, ±0.1 kcal/mol)

**NC1(CCCc2ccccc2Cc2cnnnc2)CCCCCC1**

{"conformer": "1", "shape": "H25-N1-C2-C3 -70°; N1-C2-C3-C4 51°; C2-C3-C4-C5 176°; C3-C4-C5-C6 56°; C4-C5-C6-C7 -89°", "energy_above_the_lowest_kcal_per_mol": 0.00}
{"conformer": "2", "shape": "H25-N1-C2-C3 175°; N1-C2-C3-C4 -64°; C2-C3-C4-C5 170°; C3-C4-C5-C6 -64°; C4-C5-C6-C7 -71°", "energy_above_the_lowest_kcal_per_mol": 0.45}
{"conformer": "3", "shape": "H25-N1-C2-C3 172°; N1-C2-C3-C4 175°; C2-C3-C4-C5 166°; C3-C4-C5-C6 178°; C4-C5-C6-C7 -76°", "energy_above_the_lowest_kcal_per_mol": 0.94}
{"conformer": "4", "shape": "H25-N1-C2-C3 -179°; N1-C2-C3-C4 -63°; C2-C3-C4-C5 158°; C3-C4-C5-C6 176°; C4-C5-C6-C7 -115°", "energy_above_the_lowest_kcal_per_mol": 0.96}
{"conformer": "5", "shape": "H25-N1-C2-C3 -63°; N1-C2-C3-C4 -64°; C2-C3-C4-C5 179°; C3-C4-C5-C6 -177°; C4-C5-C6-C7 -90°", "energy_above_the_lowest_kcal_per_mol": 1.68}

**CCC(=O)/C=C/Br**

{"conformer": "1", "shape": "C1-C2-C3-O4 1°; C2-C3-C5-C6 -180°", "energy_above_the_lowest_kcal_per_mol": 0.00}
{"conformer": "2", "shape": "C1-C2-C3-O4 0°; C2-C3-C5-C6 0°", "energy_above_the_lowest_kcal_per_mol": 0.19}
{"conformer": "3", "shape": "C1-C2-C3-O4 106°; C2-C3-C5-C6 177°", "energy_above_the_lowest_kcal_per_mol": 1.10}
{"conformer": "4", "shape": "C1-C2-C3-O4 -94°; C2-C3-C5-C6 3°", "energy_above_the_lowest_kcal_per_mol": 1.23}